Computed bond dissociation enthalpies (gas phase, 298.15 K, from a machine-learned potential, ±2 kJ/mol):

**C#CCNC(=O)NS(C)(=O)=O**

bond	radicals formed	bond dissociation enthalpy (kJ/mol)
C-C	[C]#C + [CH2]NC(=O)NS(C)(=O)=O	487.6
C-N	C#C[CH2] + CS(=O)(=O)NC([NH])=O	347.8
C-N	C#CC[NH] + CS(=O)(=O)N[C]=O	417.1
C-N	C#CCN[C]=O + CS([NH])(=O)=O	399.5
N-S	C#CCNC([NH])=O + C[S](=O)=O	330.3
C-S	C#CCNC(=O)N[S](=O)=O + methyl radical ([CH3])	322.5
C-H	[C]#CCNC(=O)NS(C)(=O)=O + hydrogen atom ([H])	559.1
C-H	C#C[CH]NC(=O)NS(C)(=O)=O + hydrogen atom ([H])	347.3
N-H	C#CC[N]C(=O)NS(C)(=O)=O + hydrogen atom ([H])	451.7
N-H	C#CCNC(=O)[N]S(C)(=O)=O + hydrogen atom ([H])	465.5
C-H	C#CCNC(=O)NS([CH2])(=O)=O + hydrogen atom ([H])	436.4

**C#CCNC(=O)Nc1ccco1**

bond	radicals formed	bond dissociation enthalpy (kJ/mol)
C-C	[C]#C + [CH2]NC(=O)Nc1ccco1	487.1
C-N	C#C[CH2] + [NH]C(=O)Nc1ccco1	318.2
C-N	C#CC[NH] + O=[C]Nc1ccco1	399.8
C-N	C#CCN[C]=O + [NH]c1ccco1	293.9
C-N	C#CCNC([NH])=O + [c]1ccco1	474.6
C-H	[C]#CCNC(=O)Nc1ccco1 + hydrogen atom ([H])	558.3
C-H	C#C[CH]NC(=O)Nc1ccco1 + hydrogen atom ([H])	343.2
N-H	C#CC[N]C(=O)Nc1ccco1 + hydrogen atom ([H])	430.1
N-H	C#CCNC(=O)[N]c1ccco1 + hydrogen atom ([H])	335.5
C-H	C#CCNC(=O)Nc1[c]cco1 + hydrogen atom ([H])	505.6
C-H	C#CCNC(=O)Nc1c[c]co1 + hydrogen atom ([H])	501.9
C-H	C#CCNC(=O)Nc1cc[c]o1 + hydrogen atom ([H])	499.1